Calculated reaction enthalpies from bond strengths (gas phase, 298.15 K, bond dissociation enthalpies in kcal/mol, from a machine-learned potential, ±0.6 kcal/mol)

C=Cc1ccc2c([N+](=O)[O-])c[nH]c2c1 + ClCl (chlorine) → C=CCl (vinyl chloride) + O=[N+]([O-])c1c[nH]c2cc(Cl)ccc12
Broken: C-C in C=Cc1ccc2c([N+](=O)[O-])c[nH]c2c1 116.2, Cl-Cl in ClCl (chlorine) 57.8
Formed: C-Cl in C=CCl (vinyl chloride) 94.6, C-Cl in O=[N+]([O-])c1c[nH]c2cc(Cl)ccc12 96.8
ΔH = 174.0 - 191.4 = -17.4 kcal/mol